Conformers (computed, isolated molecules, atoms numbered as in the SMILES, hydrogens last, ±0.1 kcal/mol)

COC(=O)c1nnn(C[C@@H]2CO[C@H](N)SC2)n1:

conformer	shape	energy above the lowest (kcal/mol)
1	C1-O2-C3-O4 0°; O2-C3-C5-N6 -1°; N7-N8-C9-C10 -74°; N8-C9-C10-C11 -69°; O12-C13-N14-H27 62°; C9 on C10 axial; N14 on C13 equatorial	0.00
2	C1-O2-C3-O4 1°; O2-C3-C5-N6 5°; N7-N8-C9-C10 -105°; N8-C9-C10-C11 -176°; O12-C13-N14-H27 67°; C9 on C10 equatorial; N14 on C13 axial	1.74
3	C1-O2-C3-O4 1°; O2-C3-C5-N6 12°; N7-N8-C9-C10 96°; N8-C9-C10-C11 72°; O12-C13-N14-H27 -69°	1.76
4	C1-O2-C3-O4 0°; O2-C3-C5-N6 -179°; N7-N8-C9-C10 104°; N8-C9-C10-C11 -64°; O12-C13-N14-H27 65°; C9 on C10 equatorial; N14 on C13 axial	2.16
5	C1-O2-C3-O4 -1°; O2-C3-C5-N6 -3°; N7-N8-C9-C10 -109°; N8-C9-C10-C11 -171°; O12-C13-N14-H27 -67°	2.42

Oc1cnnc(OC(F)(F)F)c1CCC[C@@H]1N[C@@H]2CCCC[C@H]12:

conformer	shape	energy above the lowest (kcal/mol)
1	H24-O1-C2-C3 165°; N5-C6-O7-C8 2°; C6-O7-C8-F9 179°; C6-C12-C13-C14 -90°; C12-C13-C14-C15 -155°; hydrogen bond O1-H···N17 1.81 Å	0.00
2	H24-O1-C2-C3 -179°; N5-C6-O7-C8 -2°; C6-O7-C8-F9 -179°; C6-C12-C13-C14 105°; C12-C13-C14-C15 157°; hydrogen bond O1-H···N17 1.79 Å	1.00
3	H24-O1-C2-C3 179°; N5-C6-O7-C8 4°; C6-O7-C8-F9 -63°; C6-C12-C13-C14 -84°; C12-C13-C14-C15 172°	7.53
4	H24-O1-C2-C3 -177°; N5-C6-O7-C8 -1°; C6-O7-C8-F9 62°; C6-C12-C13-C14 77°; C12-C13-C14-C15 62°	7.64
5	H24-O1-C2-C3 101°; N5-C6-O7-C8 1°; C6-O7-C8-F9 180°; C6-C12-C13-C14 -127°; C12-C13-C14-C15 54°; hydrogen bond O1-H···N17 1.70 Å	7.83

CN[C@@H]1CC[C@@H]2CNN[C@@H]21:

conformer	shape	energy above the lowest (kcal/mol)
1	C1-N2-C3-C4 -64°	0.00
2	C1-N2-C3-C4 -171°; hydrogen bond N9-H···N2 2.23 Å	0.36
3	C1-N2-C3-C4 -71°	0.89
4	C1-N2-C3-C4 -54°	1.01
5	C1-N2-C3-C4 177°	2.60

CN[C@@H]1CC[C@H]2CNN[C@@H]21:

conformer	shape	energy above the lowest (kcal/mol)
1	C1-N2-C3-C4 -82°	0.00
2	C1-N2-C3-C4 -158°	0.62
3	C1-N2-C3-C4 -75°	1.89
4	C1-N2-C3-C4 -164°	2.29
5	C1-N2-C3-C4 63°	4.91